Conformers (computed, isolated molecules, atoms numbered as in the SMILES, hydrogens last, ±0.1 kcal/mol)

CCOC[C@@](Nc1nnon1)(B(O)O)C(=O)OCOC:

conformer: shape, energy above the lowest (kcal/mol)
- 1: C1-C2-O3-C4 -80°; C2-O3-C4-C5 -106°; O3-C4-C5-N6 -61°; C4-C5-N6-C7 -174°; C5-N6-C7-N8 169°; hydrogen bond O13-H···O16 1.93 Å, 0.00
- 2: C1-C2-O3-C4 -179°; C2-O3-C4-C5 -178°; O3-C4-C5-N6 174°; C4-C5-N6-C7 -167°; C5-N6-C7-N8 172°; hydrogen bond O14-H···O3 2.01 Å, 0.30
- 3: C1-C2-O3-C4 177°; C2-O3-C4-C5 -174°; O3-C4-C5-N6 56°; C4-C5-N6-C7 26°; C5-N6-C7-N8 46°; hydrogen bond N6-H···O16 2.07 Å, 3.27
- 4: C1-C2-O3-C4 78°; C2-O3-C4-C5 104°; O3-C4-C5-N6 54°; C4-C5-N6-C7 69°; C5-N6-C7-N8 -170°, 3.38
- 5: C1-C2-O3-C4 -179°; C2-O3-C4-C5 174°; O3-C4-C5-N6 -167°; C4-C5-N6-C7 166°; C5-N6-C7-N8 163°, 6.04

O=CCC(=O)O/N=C/S:

- 1: O1-C2-C3-C4 145°; C2-C3-C4-O5 43°; C3-C4-O6-N7 -179°; C4-O6-N7-C8 178°; N7-C8-S9-H14 -1°, 0.00
- 2: O1-C2-C3-C4 -138°; C2-C3-C4-O5 -1°; C3-C4-O6-N7 2°; C4-O6-N7-C8 -177°; N7-C8-S9-H14 0°, 0.48
- 3: O1-C2-C3-C4 158°; C2-C3-C4-O5 120°; C3-C4-O6-N7 3°; C4-O6-N7-C8 -177°; N7-C8-S9-H14 1°, 0.61
- 4: O1-C2-C3-C4 -141°; C2-C3-C4-O5 106°; C3-C4-O6-N7 -2°; C4-O6-N7-C8 -177°; N7-C8-S9-H14 0°, 1.35
- 5: O1-C2-C3-C4 136°; C2-C3-C4-O5 -1°; C3-C4-O6-N7 -2°; C4-O6-N7-C8 177°; N7-C8-S9-H14 179°, 1.37

14
O=CCC(=O)O/N=C/S conformer 1, 0.00 kcal/mol
O 1.4442 3.1329 1.7999
C 1.6646 2.1212 1.1849
C 0.8743 0.8489 1.4019
C 0.7079 0.0866 0.1131
O 1.5669 -0.0797 -0.6995
O -0.5693 -0.3800 0.0282
N -0.7865 -1.1296 -1.1644
C -1.9840 -1.5672 -1.1359
S -2.6185 -2.5259 -2.4378
H 2.4661 2.0594 0.4335
H 1.4636 0.2128 2.0678
H -0.0725 1.0721 1.8836
H -2.6646 -1.3701 -0.3136
H -1.4922 -2.4813 -3.1618

14
O=CCC(=O)O/N=C/S conformer 2, 0.48 kcal/mol
O 3.0256 -1.9888 0.0771
C 2.4286 -1.1852 -0.5943
C 1.1740 -0.5008 -0.1083
C 0.1415 -0.4346 -1.2003
O 0.2944 -0.8573 -2.3094
O -1.0614 0.1422 -0.9068
N -1.1463 0.6406 0.4211
C -2.3239 1.0967 0.5990
S -2.8131 1.7974 2.1101
H 2.7852 -0.8943 -1.5928
H 0.7835 -1.0126 0.7678
H 1.4204 0.5155 0.2072
H -3.0779 1.0686 -0.1809
H -1.6304 1.6126 2.7107

14
O=CCC(=O)O/N=C/S conformer 3, 0.61 kcal/mol
O -2.4505 -0.4896 -0.8319
C -1.7588 -0.3241 0.1387
C -0.7452 -1.3493 0.6046
C 0.3503 -0.7860 1.4726
O 0.5789 -1.1229 2.5962
O 1.1487 0.1861 0.9291
N 0.7492 0.5497 -0.3828
C 1.5672 1.4124 -0.8428
S 1.3622 2.0967 -2.4246
H -1.8692 0.5757 0.7676
H -1.2615 -2.0893 1.2152
H -0.3324 -1.8391 -0.2744
H 2.4227 1.7613 -0.2735
H 0.2384 1.4185 -2.6939

14
O=CCC(=O)O/N=C/S conformer 4, 1.35 kcal/mol
O 0.2868 1.8900 -2.5531
C 0.2093 1.0494 -1.6950
C 1.2018 0.9690 -0.5501
C 1.5616 -0.4471 -0.1851
O 2.6065 -0.9677 -0.4387
O 0.6243 -1.2088 0.4649
N -0.5835 -0.5183 0.7531
C -1.3439 -1.3032 1.4109
S -2.9248 -0.8185 1.9386
H -0.6040 0.3076 -1.6944
H 2.1137 1.4801 -0.8418
H 0.7477 1.4688 0.3049
H -1.0433 -2.3125 1.6726
H -2.8521 0.4111 1.4132

NN[C@H]1CC[C@@H](S(=O)(=O)Nc2ccccc2)CC1:

- 1: H19-N1-N2-C3 -153°; N1-N2-C3-C4 177°; C5-C6-S7-O8 -178°; C6-S7-N10-C11 -53°; S7-N10-C11-C12 -54°; N2 on C3 equatorial; S7 on C6 axial, 0.00
- 2: H19-N1-N2-C3 85°; N1-N2-C3-C4 61°; C5-C6-S7-O8 -56°; C6-S7-N10-C11 53°; S7-N10-C11-C12 -130°; N2 on C3 equatorial; S7 on C6 axial, 0.45
- 3: H19-N1-N2-C3 -155°; N1-N2-C3-C4 73°; C5-C6-S7-O8 -51°; C6-S7-N10-C11 73°; S7-N10-C11-C12 -145°; N2 on C3 equatorial; S7 on C6 axial, 2.08
- 4: H19-N1-N2-C3 33°; N1-N2-C3-C4 174°; C5-C6-S7-O8 173°; C6-S7-N10-C11 73°; S7-N10-C11-C12 36°; N2 on C3 equatorial; S7 on C6 axial, 2.34
- 5: H19-N1-N2-C3 -88°; N1-N2-C3-C4 77°; C5-C6-S7-O8 77°; C6-S7-N10-C11 52°; S7-N10-C11-C12 54°, 3.24

NN[C@H]1CC[C@H](S(=O)(=O)Nc2ccccc2)CC1:

- 1: H19-N1-N2-C3 -87°; N1-N2-C3-C4 72°; C5-C6-S7-O8 56°; C6-S7-N10-C11 -64°; S7-N10-C11-C12 -51°; N2 on C3 equatorial; S7 on C6 equatorial, 0.00
- 2: H19-N1-N2-C3 93°; N1-N2-C3-C4 -56°; C5-C6-S7-O8 176°; C6-S7-N10-C11 53°; S7-N10-C11-C12 48°; N2 on C3 equatorial; S7 on C6 equatorial, 0.46
- 3: H19-N1-N2-C3 -86°; N1-N2-C3-C4 175°; C5-C6-S7-O8 -72°; C6-S7-N10-C11 70°; S7-N10-C11-C12 46°; N2 on C3 equatorial; S7 on C6 equatorial, 1.56
- 4: H19-N1-N2-C3 -29°; N1-N2-C3-C4 162°; C5-C6-S7-O8 -56°; C6-S7-N10-C11 53°; S7-N10-C11-C12 44°, 3.62
- 5: H19-N1-N2-C3 30°; N1-N2-C3-C4 75°; C5-C6-S7-O8 178°; C6-S7-N10-C11 51°; S7-N10-C11-C12 -133°, 5.23

C=Cc1cc(C#N)cc(OC)n1:

- 1: C1-C2-C3-C4 -180°; C8-C9-O10-C11 179°, 0.00
- 2: C1-C2-C3-C4 3°; C8-C9-O10-C11 180°, 1.15
- 3: C1-C2-C3-C4 -180°; C8-C9-O10-C11 1°, 4.01

COC(=O)c1ncc(C(C)(C)C)o1:

- 1: C1-O2-C3-O4 0°; O2-C3-C5-N6 0°; C7-C8-C9-C10 0°, 0.00
- 2: C1-O2-C3-O4 0°; O2-C3-C5-N6 180°; C7-C8-C9-C10 0°, 0.79
- 3: C1-O2-C3-O4 172°; O2-C3-C5-N6 -17°; C7-C8-C9-C10 120°, 6.53